## Calculated vibrations of CP(C)CC[C@H]1CNC[C@H]2CCC[C@H]12, C12H24NP (isolated molecules, harmonic)

Harmonic vibrations (cm^-1): 24, 43, 66, 72, 100, 141, 168, 177, 190, 196, 218, 257, 267, 293, 315, 348, 395, 425, 440, 510, 528, 594, 632, 683, 723, 733, 762, 767, 803, 824, 847, 855, 898, 912, 916, 923, 938, 962, 964, 975, 1018, 1022, 1047, 1062, 1082, 1104, 1131, 1140, 1161, 1165, 1176, 1186, 1212, 1228, 1238, 1267, 1275, 1291, 1292, 1302, 1314, 1322, 1328, 1329, 1336, 1344, 1354, 1369, 1377, 1390, 1416, 1431, 1459, 1468, 1471, 1477, 1482, 1486, 1493, 1494, 1501, 1502, 1509, 1521, 2915, 2926, 2960, 3003, 3006, 3012, 3020, 3021, 3023, 3034, 3038, 3055, 3064, 3073, 3076, 3086, 3087, 3096, 3109, 3110, 3114, 3124, 3125, 3544
Zero-point energy: 217.4 kcal/mol
Entropy at 298.15 K (vibrations below 60 cm^-1 counted as 60): 527.1 J/(mol K)
Rotational constants (GHz): 1.169, 0.267, 0.226